# Proton affinities of CN(C)c1nnc(N)s1, calculated (isolated molecules, 298.15 K, machine-learned potential, ±0.5 kcal/mol)

ion formed: atom, proton affinity (kcal/mol)
CN(C)c1[nH+]nc(N)s1: N, 231.6
CN(C)c1n[nH+]c(N)s1: N, 229.2
C[NH+](C)c1nnc(N)s1: N, 213.4
CN(C)c1nnc([NH3+])s1: N, 203.8